# Geometry, computed (gas phase, Å, at the energy minimum)

## C/C(=C\c1ccc(N)cc1)CO, C10H13NO

Rotational constants (GHz): 2.933, 0.392, 0.361

25
C10H13NO
C -2.4798 0.4549 0.3368
C -1.5412 0.1440 1.4649
C -0.2316 -0.1301 1.3436
C 0.5664 -0.2519 0.1169
C 1.9073 0.1465 0.1355
C 2.7109 0.0529 -0.9892
C 2.1995 -0.4639 -2.1812
N 3.0203 -0.6184 -3.2999
C 0.8722 -0.8942 -2.2049
C 0.0727 -0.7885 -1.0760
C -2.1483 0.1957 2.8380
O -2.6441 1.4918 3.1619
H -3.1890 1.2167 0.6579
H -1.9546 0.8125 -0.5455
H -3.0579 -0.4278 0.0533
H 0.3277 -0.2674 2.2650
H 2.3251 0.5455 1.0510
H 3.7440 0.3730 -0.9448
H 3.7993 0.0178 -3.3306
H 2.5268 -0.6338 -4.1766
H 0.4683 -1.3257 -3.1118
H -0.9426 -1.1546 -1.1195
H -3.0182 -0.4597 2.8945
H -1.4223 -0.1401 3.5825
H -1.9108 2.1049 3.0780

## C=C(C=O)C1CC1, C6H8O

Rotational constants (GHz): 4.758, 1.951, 1.552

15
C6H8O
C 0.7049 1.3508 -0.8095
C 0.8301 0.2337 -0.0794
C 2.2054 -0.1580 0.3022
O 2.4805 -1.1363 0.9587
C -0.2739 -0.6348 0.3757
C -1.5973 -0.0225 0.7653
C -1.4923 -0.8192 -0.4947
H 1.5823 1.9174 -1.0904
H -0.2533 1.7261 -1.1416
H 2.9953 0.5224 -0.0618
H 0.0550 -1.4910 0.9445
H -1.6733 1.0516 0.6802
H -2.1195 -0.4565 1.6034
H -1.5005 -0.2848 -1.4333
H -1.9433 -1.7989 -0.5192

## CN(C)c1cccc(NCCO)c1, C10H16N2O

Rotational constants (GHz): 1.240, 0.474, 0.367

29
C10H16N2O
C 3.0682 -0.3940 -2.0129
N 2.1995 0.0013 -0.9243
C 2.3274 1.3759 -0.4899
C 0.9418 -0.5872 -0.8607
C 0.6544 -1.7632 -1.5680
C -0.5960 -2.3566 -1.4393
C -1.5808 -1.8125 -0.6341
C -1.3163 -0.6261 0.0584
N -2.3154 -0.0936 0.8805
C -2.2498 1.2778 1.3567
C -1.5319 1.3496 2.6953
O -2.1678 0.5240 3.6487
C -0.0681 -0.0197 -0.0630
H 3.3049 -1.4542 -1.9490
H 4.0013 0.1564 -1.9313
H 2.6288 -0.1972 -2.9982
H 3.3611 1.6858 -0.6148
H 2.0840 1.4710 0.5669
H 1.6850 2.0618 -1.0563
H 1.3895 -2.2210 -2.2088
H -0.8019 -3.2655 -1.9880
H -2.5470 -2.2901 -0.5396
H -3.2345 -0.3757 0.5873
H -1.7713 1.9391 0.6266
H -3.2721 1.6234 1.5037
H -0.4827 1.0618 2.5810
H -1.5659 2.3675 3.0807
H -2.2707 -0.3325 3.2210
H 0.1262 0.8939 0.4714

## CC(=O)[C@]1(Oc2cnns2)CC[C@H](S(C)(=O)=O)CN1, C10H15N3O4S2

Rotational constants (GHz): 0.512, 0.217, 0.178

34
C10H15N3O4S2
C 1.2412 1.4179 3.2926
C 1.3971 0.6506 2.0117
O 2.3182 -0.1035 1.8085
C 0.3234 0.8425 0.9224
O 0.0264 2.2798 1.0282
C -0.6431 2.8272 -0.0014
C -0.1720 3.2001 -1.2344
N -1.1120 3.7668 -2.0364
N -2.2826 3.8652 -1.5038
S -2.2998 3.2404 0.0659
C -0.9375 0.0487 1.2753
C -0.7339 -1.4104 0.8794
C -0.6125 -1.5116 -0.6494
S 0.4464 -2.8977 -1.0293
C 0.1721 -3.2008 -2.7491
O -0.0363 -4.0376 -0.3050
O 1.8064 -2.4653 -0.8653
C -0.0518 -0.2042 -1.2379
N 0.8575 0.4870 -0.3432
H 1.5494 2.4476 3.1160
H 1.8762 0.9706 4.0503
H 0.2058 1.4500 3.6237
H 0.8378 3.0741 -1.5834
H -1.1518 0.1416 2.3389
H -1.7886 0.4762 0.7399
H -1.5499 -2.0351 1.2320
H 0.1787 -1.7840 1.3489
H -1.5809 -1.7470 -1.0957
H -0.8657 -3.4821 -2.9022
H 0.8288 -4.0305 -3.0005
H 0.4413 -2.3250 -3.3323
H -0.8872 0.4557 -1.4736
H 0.4746 -0.3818 -2.1739
H 1.7245 -0.0254 -0.2168

## CC(=O)[C@]1(Oc2cnns2)CC[C@@H](S(C)(=O)=O)CN1, C10H15N3O4S2

Rotational constants (GHz): 0.558, 0.198, 0.172

34
C10H15N3O4S2
C -2.5444 1.7687 2.1081
C -1.1124 1.7679 1.6656
O -0.3046 2.5974 2.0157
C -0.6440 0.6117 0.7603
O -1.7265 0.1155 -0.0430
C -2.2264 0.9300 -0.9932
C -3.4729 0.7676 -1.5389
N -3.7838 1.6855 -2.4941
N -2.8562 2.5512 -2.7105
S -1.4901 2.2744 -1.7551
C -0.2456 -0.5701 1.6463
C 0.4817 -1.6456 0.8492
C 1.6690 -1.0190 0.1202
S 2.5026 -2.3138 -0.7865
C 3.9509 -1.5376 -1.4357
O 1.6672 -2.6903 -1.8905
O 2.9271 -3.2997 0.1647
C 1.1768 0.1007 -0.7955
N 0.3975 1.1038 -0.0839
H -3.1778 2.0627 1.2699
H -2.6667 2.4760 2.9218
H -2.8587 0.7708 2.4100
H -4.1792 -0.0007 -1.2732
H -1.1351 -0.9835 2.1209
H 0.4080 -0.1821 2.4310
H -0.1922 -2.0888 0.1141
H 0.8228 -2.4387 1.5118
H 2.4000 -0.6439 0.8421
H 4.5492 -1.1474 -0.6171
H 3.6704 -0.7602 -2.1401
H 4.4912 -2.3290 -1.9504
H 2.0003 0.6182 -1.2844
H 0.5560 -0.3417 -1.5770
H 0.9458 1.7901 0.4176

## C=C(CO)[C@H]1OC[C@]2(CCO)C[C@@](Br)(C(F)F)CC[C@]12C, C15H23BrF2O3

Rotational constants (GHz): 0.409, 0.166, 0.157

44
C15H23BrF2O3
C -1.3218 1.7420 -3.4853
C -1.6197 1.0436 -2.3880
C -2.6563 -0.0477 -2.4236
O -3.7969 0.2544 -1.6388
C -0.9128 1.3603 -1.0955
O -1.8365 1.2922 -0.0039
C -1.1073 0.9117 1.1613
C -0.1699 -0.1907 0.6554
C -1.0212 -1.4575 0.4086
C -1.3024 -2.3389 1.6143
O -1.9162 -1.5775 2.6482
C 0.9827 -0.5957 1.5893
C 2.2089 0.3039 1.6867
Br 1.8561 1.8258 2.8869
C 3.3314 -0.4529 2.3907
F 3.6340 -1.5755 1.6778
F 4.4622 0.2851 2.4359
C 2.6475 0.8090 0.3245
C 1.4757 1.4353 -0.4071
C 0.3106 0.4644 -0.6834
C 0.7461 -0.5255 -1.7595
H -1.7911 1.5214 -4.4341
H -0.6005 2.5489 -3.4620
H -3.0035 -0.1758 -3.4475
H -2.2180 -0.9995 -2.1045
H -3.4642 0.6189 -0.8100
H -0.5520 2.3911 -1.1757
H -0.5596 1.7680 1.5564
H -1.8187 0.5610 1.9003
H -0.5194 -2.1034 -0.3140
H -1.9749 -1.1623 -0.0279
H -1.9657 -3.1454 1.2916
H -0.3811 -2.7982 1.9828
H -2.1951 -2.1782 3.3405
H 1.3649 -1.5512 1.2166
H 0.5858 -0.7823 2.5887
H 3.0667 -0.7534 3.4036
H 3.4636 1.5202 0.4361
H 3.0376 -0.0491 -0.2290
H 1.8098 1.8440 -1.3633
H 1.1191 2.2828 0.1811
H -0.0751 -1.1317 -2.1321
H 1.5141 -1.2022 -1.3806
H 1.1635 0.0107 -2.6116